## Calculated geometry and vibrations (gas phase, Å, at the energy minimum)

### NC(=O)C[C@@H](Cc1ccccc1)N=O, C10H12N2O2

Frequencies (harmonic, cm-1): 28, 37, 46, 57, 94, 122, 158, 212, 293, 336, 349, 351, 403, 411, 421, 504, 519, 579, 590, 629, 673, 694, 712, 768, 816, 854, 859, 863, 913, 934, 976, 988, 1006, 1019, 1035, 1050, 1094, 1107, 1141, 1171, 1180, 1200, 1214, 1234, 1283, 1291, 1328, 1351, 1362, 1372, 1429, 1458, 1488, 1497, 1534, 1595, 1633, 1634, 1655, 1770, 3041, 3052, 3062, 3094, 3104, 3170, 3170, 3188, 3197, 3209, 3600, 3735
Zero-point energy: 550 kJ/mol
Entropy at 298.15 K (vibrations below 60 cm^-1 counted as 60): 487.2 J/(mol K)
Rotational constants (GHz): 1.244, 0.375, 0.343

26
NC(=O)C[C@@H](Cc1ccccc1)N=O
N 3.47 -1.87 -0.64
C 2.47 -1.55 0.21
O 2.62 -1.54 1.42
C 1.17 -1.11 -0.43
C -0.03 -1.48 0.41
C -1.35 -0.89 -0.08
C -1.37 0.61 0.03
C -1.27 1.41 -1.11
C -1.26 2.80 -1.00
C -1.35 3.40 0.25
C -1.45 2.61 1.39
C -1.46 1.23 1.27
N -0.25 -2.96 0.50
O 0.54 -3.62 -0.13
H 3.26 -2.11 -1.59
H 4.31 -2.25 -0.24
H 1.20 -0.02 -0.52
H 1.07 -1.51 -1.44
H 0.15 -1.19 1.45
H -2.15 -1.32 0.51
H -1.51 -1.19 -1.12
H -1.20 0.95 -2.08
H -1.18 3.41 -1.89
H -1.35 4.48 0.33
H -1.53 3.07 2.36
H -1.54 0.62 2.17

### C=CCC(O)(O)Cl, C4H7ClO2

Frequencies (harmonic, cm-1): 90, 97, 206, 296, 315, 347, 389, 432, 450, 459, 536, 644, 804, 887, 919, 957, 973, 1032, 1072, 1124, 1194, 1287, 1307, 1327, 1348, 1427, 1457, 1483, 1688, 3079, 3138, 3144, 3179, 3240, 3747, 3810
Zero-point energy: 286 kJ/mol
Entropy at 298.15 K (vibrations below 60 cm^-1 counted as 60): 365.1 J/(mol K)
Rotational constants (GHz): 4.188, 1.306, 1.265

14
C=CCC(O)(O)Cl
C 0.43 1.47 1.53
C 0.33 1.16 0.23
C -0.78 0.34 -0.33
C -0.28 -1.05 -0.70
O 0.65 -0.91 -1.71
O 0.24 -1.74 0.39
Cl -1.66 -2.06 -1.26
H -0.32 1.16 2.24
H 1.26 2.05 1.90
H 1.09 1.49 -0.46
H -1.20 0.78 -1.23
H -1.58 0.21 0.40
H 1.03 -1.78 -1.88
H 0.79 -1.11 0.88

### O=Cc1nc(O)cnc1[C@@H](/C=N/O)Oc1ccccn1, C12H10N4O4

Frequencies (harmonic, cm-1): 32, 33, 51, 53, 66, 103, 125, 135, 167, 195, 213, 246, 258, 310, 317, 340, 379, 403, 412, 419, 462, 488, 489, 528, 534, 595, 606, 633, 639, 690, 729, 748, 781, 792, 798, 840, 870, 880, 928, 955, 979, 999, 1005, 1005, 1007, 1019, 1056, 1067, 1093, 1124, 1159, 1160, 1194, 1248, 1275, 1286, 1293, 1312, 1336, 1342, 1359, 1380, 1394, 1439, 1460, 1472, 1499, 1510, 1608, 1623, 1631, 1650, 1710, 1762, 2973, 3097, 3146, 3181, 3195, 3195, 3217, 3223, 3791, 3843
Zero-point energy: 572 kJ/mol
Entropy at 298.15 K (vibrations below 60 cm^-1 counted as 60): 561.8 J/(mol K)
Rotational constants (GHz): 0.428, 0.278, 0.214

30
O=Cc1nc(O)cnc1[C@@H](/C=N/O)Oc1ccccn1
O -2.46 -0.88 2.16
C -2.74 0.12 1.55
C -2.03 0.61 0.34
N -2.57 1.73 -0.18
C -2.00 2.22 -1.25
O -2.50 3.34 -1.81
C -0.89 1.61 -1.85
N -0.36 0.51 -1.34
C -0.92 -0.00 -0.24
C -0.30 -1.26 0.32
C -1.04 -2.50 -0.08
N -2.07 -2.42 -0.82
O -2.61 -3.68 -1.06
O 1.02 -1.46 -0.17
C 1.96 -0.58 0.27
C 3.24 -0.74 -0.26
C 4.22 0.14 0.17
C 3.89 1.13 1.10
C 2.58 1.18 1.56
N 1.62 0.34 1.15
H -3.57 0.78 1.85
H -3.25 3.61 -1.27
H -0.44 2.03 -2.74
H -0.29 -1.20 1.41
H -0.67 -3.46 0.27
H -3.36 -3.48 -1.62
H 3.43 -1.52 -0.98
H 5.22 0.06 -0.22
H 4.62 1.83 1.46
H 2.28 1.93 2.28